# Conformers (calculated, gas phase, atoms numbered as in the SMILES, hydrogens last, ±0.004 eV)

## C=CN1C[C@H]1c1ccco1

| conformer | shape | relative energy (eV) |
| --- | --- | --- |
| 1 | C1-C2-N3-C4 45°; C4-C5-C6-C7 -176° | 0.000 |
| 2 | C1-C2-N3-C4 -151°; C4-C5-C6-C7 70° | 0.055 |
| 3 | C1-C2-N3-C4 -151°; C4-C5-C6-C7 -13° | 0.083 |
| 4 | C1-C2-N3-C4 160°; C4-C5-C6-C7 -176° | 0.091 |
| 5 | C1-C2-N3-C4 151°; C4-C5-C6-C7 -20° | 0.107 |

19
C=CN1C[C@H]1c1ccco1 conformer 1, 0.000 eV
C 2.227 1.645 0.310
C 0.936 1.696 -0.016
N 0.408 1.327 -1.265
C 0.860 0.097 -1.886
C -0.523 0.188 -1.343
C -0.907 -0.559 -0.140
C -2.101 -0.688 0.496
C -1.862 -1.515 1.640
C -0.543 -1.820 1.609
O 0.057 -1.250 0.530
H 2.966 1.243 -0.369
H 2.562 2.027 1.261
H 0.200 2.109 0.663
H 1.557 -0.508 -1.320
H 1.016 0.137 -2.954
H -1.343 0.357 -2.027
H -3.031 -0.245 0.187
H -2.573 -1.836 2.380
H 0.095 -2.404 2.245

19
C=CN1C[C@H]1c1ccco1 conformer 2, 0.055 eV
C 1.976 0.743 -2.707
C 1.684 -0.209 -1.827
N 1.199 0.104 -0.529
C 1.550 -0.876 0.504
C 0.170 -0.819 -0.039
C -0.929 -0.185 0.699
C -1.211 1.104 1.012
C -2.421 1.069 1.780
C -2.774 -0.235 1.869
O -1.873 -1.021 1.215
H 2.342 0.486 -3.689
H 1.852 1.784 -2.449
H 1.808 -1.264 -2.070
H 2.172 -1.710 0.204
H 1.749 -0.453 1.478
H -0.119 -1.628 -0.701
H -0.627 1.957 0.719
H -2.954 1.902 2.200
H -3.595 -0.749 2.331

19
C=CN1C[C@H]1c1ccco1 conformer 3, 0.083 eV
C 0.597 2.924 1.789
C -0.042 1.759 1.801
N -0.441 1.122 0.597
C -1.639 0.286 0.726
C -0.315 -0.357 0.639
C 0.129 -1.023 -0.587
C -0.505 -1.420 -1.720
C 0.499 -1.995 -2.563
C 1.661 -1.906 -1.872
O 1.458 -1.317 -0.665
H 0.897 3.394 2.714
H 0.826 3.413 0.854
H -0.280 1.254 2.738
H -2.139 0.272 1.686
H -2.286 0.297 -0.139
H 0.094 -0.760 1.558
H -1.555 -1.318 -1.928
H 0.370 -2.419 -3.542
H 2.670 -2.205 -2.085

19
C=CN1C[C@H]1c1ccco1 conformer 4, 0.091 eV
C -2.638 -0.531 -1.292
C -1.818 0.082 -0.442
N -1.095 1.239 -0.840
C -0.603 2.079 0.252
C 0.359 1.254 -0.506
C 1.025 0.100 0.107
C 1.974 -0.746 -0.370
C 2.238 -1.690 0.673
C 1.427 -1.347 1.701
O 0.681 -0.255 1.380
H -3.186 -1.408 -0.984
H -2.766 -0.159 -2.297
H -1.685 -0.281 0.573
H -0.655 3.143 0.072
H -0.828 1.759 1.262
H 0.944 1.720 -1.286
H 2.425 -0.701 -1.345
H 2.934 -2.509 0.658
H 1.269 -1.749 2.684

## CC(C)(C)CNS(=O)(=O)c1cccc(F)c1

| conformer | shape | relative energy (eV) |
| --- | --- | --- |
| 1 | C1-C2-C5-N6 58°; C2-C5-N6-S7 154°; C5-N6-S7-O8 -52°; N6-S7-C10-C11 84° | 0.000 |
| 2 | C1-C2-C5-N6 -60°; C2-C5-N6-S7 -149°; C5-N6-S7-O8 50°; N6-S7-C10-C11 -89° | 0.000 |
| 3 | C1-C2-C5-N6 178°; C2-C5-N6-S7 139°; C5-N6-S7-O8 163°; N6-S7-C10-C11 -78° | 0.029 |
| 4 | C1-C2-C5-N6 59°; C2-C5-N6-S7 133°; C5-N6-S7-O8 24°; N6-S7-C10-C11 -81° | 0.029 |
| 5 | C1-C2-C5-N6 -180°; C2-C5-N6-S7 -144°; C5-N6-S7-O8 -31°; N6-S7-C10-C11 72° | 0.031 |

## C=Cc1cccc(C#N)c1C(/C=C/CCO)=C(/OC)c1nnno1

| conformer | shape | relative energy (eV) |
| --- | --- | --- |
| 1 | C1-C2-C3-C4 36°; C7-C10-C11-C12 71°; C10-C11-C12-C13 -2°; C12-C13-C14-C15 91°; C13-C14-C15-O16 58°; hydrogen bond O16-H···N9 2.20 Å | 0.000 |
| 2 | C1-C2-C3-C4 148°; C7-C10-C11-C12 -74°; C10-C11-C12-C13 -1°; C12-C13-C14-C15 -98°; C13-C14-C15-O16 67°; hydrogen bond O16-H···N9 2.15 Å | 0.009 |
| 3 | C1-C2-C3-C4 -33°; C7-C10-C11-C12 -71°; C10-C11-C12-C13 -12°; C12-C13-C14-C15 -134°; C13-C14-C15-O16 44° | 0.107 |
| 4 | C1-C2-C3-C4 -24°; C7-C10-C11-C12 102°; C10-C11-C12-C13 -5°; C12-C13-C14-C15 -6°; C13-C14-C15-O16 68° | 0.115 |
| 5 | C1-C2-C3-C4 31°; C7-C10-C11-C12 82°; C10-C11-C12-C13 1°; C12-C13-C14-C15 4°; C13-C14-C15-O16 -65° | 0.122 |

## C=Cc1cccc(C#N)c1C(/C=C/CCO)=C(\OC)c1nnno1

| conformer | shape | relative energy (eV) |
| --- | --- | --- |
| 1 | C1-C2-C3-C4 -28°; C7-C10-C11-C12 -72°; C10-C11-C12-C13 -5°; C12-C13-C14-C15 -101°; C13-C14-C15-O16 68°; hydrogen bond O16-H···N9 2.18 Å | 0.000 |
| 2 | C1-C2-C3-C4 146°; C7-C10-C11-C12 -70°; C10-C11-C12-C13 -8°; C12-C13-C14-C15 -97°; C13-C14-C15-O16 69°; hydrogen bond O16-H···N9 2.13 Å | 0.076 |
| 3 | C1-C2-C3-C4 -27°; C7-C10-C11-C12 -82°; C10-C11-C12-C13 125°; C12-C13-C14-C15 -96°; C13-C14-C15-O16 65°; hydrogen bond O16-H···N21 2.10 Å | 0.143 |
| 4 | C1-C2-C3-C4 -129°; C7-C10-C11-C12 -104°; C10-C11-C12-C13 4°; C12-C13-C14-C15 115°; C13-C14-C15-O16 59° | 0.146 |
| 5 | C1-C2-C3-C4 -27°; C7-C10-C11-C12 -65°; C10-C11-C12-C13 -18°; C12-C13-C14-C15 -133°; C13-C14-C15-O16 45° | 0.154 |

## C=Cc1cccc(C#N)c1C(/C=C\CCO)=C(\OC)c1nnno1

| conformer | shape | relative energy (eV) |
| --- | --- | --- |
| 1 | C1-C2-C3-C4 28°; C7-C10-C11-C12 57°; C10-C11-C12-C13 57°; C12-C13-C14-C15 91°; C13-C14-C15-O16 -63°; hydrogen bond O16-H···N21 2.19 Å | 0.000 |
| 2 | C1-C2-C3-C4 28°; C7-C10-C11-C12 -117°; C10-C11-C12-C13 21°; C12-C13-C14-C15 149°; C13-C14-C15-O16 60° | 0.102 |
| 3 | C1-C2-C3-C4 -28°; C7-C10-C11-C12 -69°; C10-C11-C12-C13 130°; C12-C13-C14-C15 -136°; C13-C14-C15-O16 -64° | 0.145 |
| 4 | C1-C2-C3-C4 -28°; C7-C10-C11-C12 -74°; C10-C11-C12-C13 -14°; C12-C13-C14-C15 119°; C13-C14-C15-O16 61° | 0.162 |
| 5 | C1-C2-C3-C4 25°; C7-C10-C11-C12 73°; C10-C11-C12-C13 16°; C12-C13-C14-C15 88°; C13-C14-C15-O16 179° | 0.173 |

## C=C/C=C/O[C@H](C=C)S(C)(=O)=O

| conformer | shape | relative energy (eV) |
| --- | --- | --- |
| 1 | C1-C2-C3-C4 -180°; C3-C4-O5-C6 174°; C4-O5-C6-C7 -156°; O5-C6-C7-C8 1°; O5-C6-S9-C10 56° | 0.000 |
| 2 | C1-C2-C3-C4 179°; C3-C4-O5-C6 -18°; C4-O5-C6-C7 -142°; O5-C6-C7-C8 2°; O5-C6-S9-C10 54° | 0.040 |
| 3 | C1-C2-C3-C4 179°; C3-C4-O5-C6 171°; C4-O5-C6-C7 -156°; O5-C6-C7-C8 157°; O5-C6-S9-C10 63° | 0.071 |
| 4 | C1-C2-C3-C4 -179°; C3-C4-O5-C6 9°; C4-O5-C6-C7 -85°; O5-C6-C7-C8 -7°; O5-C6-S9-C10 -58° | 0.080 |
| 5 | C1-C2-C3-C4 -180°; C3-C4-O5-C6 179°; C4-O5-C6-C7 60°; O5-C6-C7-C8 13°; O5-C6-S9-C10 -48° | 0.088 |